Conformers, computed (isolated molecules, atoms numbered as in the SMILES, hydrogens last, ±0.004 eV)

CC(=O)[C@@]1(S)OC[C@@H]2CCCC[C@H]21:

conformer	shape	ΔE (eV)
1	C1-C2-C4-S5 -113°; C2-C4-S5-H17 -50°; C7 on C8 equatorial; C4 on C13 equatorial	0.000
2	C1-C2-C4-S5 -96°; C2-C4-S5-H17 52°; C7 on C8 equatorial; C4 on C13 equatorial	0.032
3	C1-C2-C4-S5 34°; C2-C4-S5-H17 60°; C7 on C8 equatorial; C4 on C13 equatorial	0.062
4	C1-C2-C4-S5 38°; C2-C4-S5-H17 -69°; C7 on C8 equatorial; C4 on C13 equatorial	0.122

COc1[nH]c(N)c2c1cnc1ccncc12:

conformer	shape	ΔE (eV)
1	C1-O2-C3-N4 -178°; N4-C5-N6-H21 118°	0.000
2	C1-O2-C3-N4 -2°; N4-C5-N6-H21 118°	0.076

CC(=O)c1cccc2ccc(C(C)(C)C)cc12:

conformer	shape	ΔE (eV)
1	C1-C2-C4-C5 20°; C10-C11-C12-C13 179°	0.000
2	C1-C2-C4-C5 -22°; C10-C11-C12-C13 3°	0.029
3	C1-C2-C4-C5 135°; C10-C11-C12-C13 180°	0.074
4	C1-C2-C4-C5 -137°; C10-C11-C12-C13 120°	0.112

c1cc(/N=N/[C@@H]2CC[C@@H]3CCNC[C@@H]3CC2)c2ccncc2c1:

conformer	shape	ΔE (eV)
1	C2-C3-N4-N5 20°; N4-N5-C6-C7 -129°; C8 on C9 equatorial; C15 on C14 axial	0.000
2	C2-C3-N4-N5 -24°; N4-N5-C6-C7 -129°; C8 on C9 equatorial; C15 on C14 axial	0.001
3	C2-C3-N4-N5 -10°; N4-N5-C6-C7 -118°; C8 on C9 equatorial; C15 on C14 axial	0.016
4	C2-C3-N4-N5 21°; N4-N5-C6-C7 -122°; C8 on C9 equatorial; C15 on C14 axial	0.050
5	C2-C3-N4-N5 15°; N4-N5-C6-C7 92°; C8 on C9 equatorial; C15 on C14 axial	0.098